One bond to hydrogen stretched or pressed, calculated positions (bohr) and forces (hartree/bohr, ±0.00018). Atoms in the order of the SMILES, hydrogens last

molecule,bond,relaxed length (bohr),length (bohr),"force on H, away from its neighbour (hartree/bohr)",energy above the relaxed shape (hartree)
O=C(O)N(c1ccc([N+](=O)[O-])cc1)c1cccs1,C12–H22,2.037,2.649,-0.0963,0.0395
Cc1ccc(C(=O)CC(=O)c2ccco2)cc1,C12–H25,2.035,2.441,-0.0847,0.0210
CP(C)N(CF)C(=O)O,C5–H16,2.050,2.254,-0.0534,0.0061
FCCC1CC1,C5–H12,2.039,2.652,-0.0921,0.0383
C=CC[C@@](O)(CC)OC,C9–H23,2.063,1.898,0.0712,0.0054
CC(=O)C[C@@](N)(O)CC1CCC1,N6–H19,1.913,1.761,0.0881,0.0061
O=C/C=C\C=C\C(F)F,C3–H11,2.043,1.798,0.1299,0.0140

## O=C(O)N(c1ccc([N+](=O)[O-])cc1)c1cccs1

26
positions, forces
O -1.172 -3.942 -4.448 0.0000 0.0001 0.0000
C -1.466 -1.688 -4.303 0.0003 -0.0008 -0.0001
O -2.378 -0.273 -6.209 -0.0002 0.0002 -0.0003
N -0.921 -0.219 -2.218 0.0005 0.0007 0.0009
C -0.028 -1.317 0.071 -0.0009 -0.0019 0.0000
C -0.790 -3.727 0.837 -0.0001 0.0004 -0.0003
C 0.081 -4.703 3.106 -0.0003 0.0006 -0.0010
C 1.691 -3.266 4.588 0.0046 0.0037 0.0046
N 2.603 -4.303 6.985 0.0013 0.0011 0.0014
O 1.892 -6.420 7.575 -0.0003 -0.0007 0.0000
O 4.018 -2.989 8.253 -0.0003 -0.0021 0.0013
C 2.453 -0.867 3.871 0.0510 0.0459 0.0471
C 1.582 0.105 1.601 0.0034 0.0040 0.0025
C -1.150 2.440 -2.342 -0.0001 0.0000 -0.0003
C 0.430 4.109 -3.510 0.0003 -0.0002 0.0000
C -0.389 6.647 -3.222 0.0000 0.0007 -0.0002
C -2.559 6.833 -1.835 -0.0003 0.0005 0.0002
S -3.646 3.942 -0.889 -0.0002 -0.0002 0.0003
H -2.694 -1.455 -7.559 0.0000 0.0001 0.0002
H -2.033 -4.831 -0.333 0.0000 -0.0001 0.0000
H -0.485 -6.555 3.740 0.0002 0.0002 0.0001
H 4.081 0.525 5.430 -0.0591 -0.0514 -0.0560
H 2.147 1.975 1.015 -0.0001 -0.0001 -0.0003
H 2.092 3.524 -4.537 0.0001 0.0000 0.0000
H 0.589 8.260 -3.996 -0.0002 -0.0004 0.0001
H -3.574 8.519 -1.315 0.0003 -0.0003 -0.0001

## Cc1ccc(C(=O)CC(=O)c2ccco2)cc1

29
positions, forces
C 3.798 8.264 1.035 0.0000 -0.0001 -0.0006
C 2.080 6.068 0.513 0.0000 0.0000 0.0003
C 1.279 5.553 -1.954 0.0001 -0.0002 0.0003
C -0.278 3.517 -2.460 -0.0001 0.0001 -0.0004
C -1.095 1.942 -0.500 -0.0001 0.0001 -0.0005
C -2.774 -0.213 -1.137 0.0001 -0.0004 0.0010
O -3.373 -0.667 -3.308 -0.0003 0.0007 -0.0011
C -3.760 -1.876 0.996 -0.0007 0.0002 0.0001
C -1.755 -3.599 2.132 0.0002 -0.0008 -0.0009
O -0.997 -3.321 4.279 0.0002 0.0003 0.0006
C -0.820 -5.614 0.491 -0.0027 0.0033 -0.0001
C -1.360 -6.255 -1.953 -0.0504 0.0358 -0.0487
C 0.175 -8.389 -2.522 -0.0009 0.0000 -0.0020
C 1.516 -8.874 -0.383 -0.0003 0.0002 -0.0006
O 0.943 -7.213 1.463 0.0003 -0.0001 0.0000
C -0.310 2.442 1.964 0.0001 0.0001 0.0004
C 1.268 4.487 2.452 0.0000 0.0000 0.0002
H 3.990 8.595 3.054 0.0001 0.0000 0.0003
H 5.677 7.916 0.263 -0.0001 0.0000 0.0001
H 3.079 9.983 0.161 0.0001 0.0000 0.0000
H 1.890 6.768 -3.481 0.0001 0.0002 -0.0002
H -0.899 3.111 -4.363 0.0000 0.0000 0.0002
H -5.276 -3.016 0.199 0.0003 0.0002 0.0002
H -4.495 -0.725 2.533 0.0001 -0.0001 -0.0002
H -2.919 -5.090 -3.426 0.0543 -0.0395 0.0517
H 0.273 -9.418 -4.271 0.0000 0.0000 0.0002
H 2.898 -10.284 0.094 -0.0001 0.0001 -0.0002
H -0.888 1.238 3.510 0.0000 0.0000 0.0000
H 1.873 4.854 4.370 -0.0001 0.0000 -0.0002

## CP(C)N(CF)C(=O)O

18
positions, forces
C -3.709 -0.141 0.953 -0.0002 -0.0003 0.0000
P -1.522 0.428 -1.653 -0.0002 0.0003 -0.0003
C -0.986 -2.796 -2.755 0.0001 -0.0005 -0.0002
N 1.305 1.187 -0.115 0.0024 0.0013 0.0011
C 2.235 3.681 -0.597 0.0467 0.0036 0.0107
F 1.010 5.423 0.934 0.0018 -0.0017 -0.0009
C 2.542 -0.077 1.802 0.0005 0.0000 0.0008
O 4.388 0.680 2.902 -0.0004 -0.0009 0.0002
O 1.474 -2.335 2.323 -0.0002 0.0002 -0.0005
H -3.971 1.610 2.000 0.0000 0.0002 0.0001
H -5.524 -0.669 0.129 0.0002 0.0001 0.0000
H -3.078 -1.629 2.220 0.0000 0.0000 0.0000
H -0.595 -4.126 -1.241 -0.0001 0.0001 0.0000
H -2.695 -3.376 -3.752 0.0002 0.0002 0.0001
H 0.564 -2.804 -4.109 -0.0001 0.0000 0.0001
H 4.435 3.786 -0.117 -0.0521 -0.0028 -0.0116
H 1.825 4.196 -2.539 0.0012 0.0003 0.0002
H 2.500 -3.035 3.655 0.0002 -0.0001 0.0003

## FCCC1CC1

15
positions, forces
F -3.284 -0.184 -3.851 0.0000 0.0000 0.0003
C -3.530 -0.124 -1.233 0.0007 0.0002 0.0000
C -1.298 -1.429 -0.029 -0.0012 0.0007 -0.0002
C 1.165 -0.120 -0.582 0.0003 0.0027 -0.0019
C 1.941 2.086 1.026 0.0395 0.0585 -0.0376
C 3.318 -0.395 1.237 0.0034 0.0030 -0.0013
H -5.302 -1.059 -0.763 -0.0003 -0.0002 0.0000
H -3.626 1.857 -0.674 0.0000 0.0000 -0.0001
H -1.240 -3.388 -0.678 0.0004 0.0003 0.0002
H -1.614 -1.473 2.013 -0.0001 -0.0001 0.0002
H 1.652 -0.008 -2.560 0.0003 -0.0005 -0.0003
H 3.198 4.110 -0.138 -0.0442 -0.0694 0.0413
H 0.706 2.612 2.566 0.0019 0.0048 -0.0015
H 5.213 -0.506 0.489 -0.0007 -0.0004 0.0002
H 2.992 -1.514 2.913 0.0001 0.0004 0.0008

## C=CC[C@@](O)(CC)OC

23
positions, forces
C -1.102 -2.486 -5.396 0.0000 0.0003 -0.0004
C 0.346 -0.800 -4.207 -0.0001 -0.0005 0.0005
C 1.364 -1.193 -1.598 -0.0003 0.0000 -0.0001
C -0.017 0.459 0.335 0.0000 0.0004 -0.0007
O -2.613 -0.109 0.371 0.0003 -0.0002 0.0002
C 0.944 0.089 3.022 -0.0002 -0.0002 0.0004
C 0.804 -2.625 3.970 0.0000 0.0003 -0.0002
O 0.398 2.961 -0.520 0.0008 -0.0020 -0.0016
C -0.739 4.888 0.949 -0.0359 -0.0097 -0.0558
H -1.849 -2.124 -7.262 0.0001 0.0001 0.0000
H -1.551 -4.289 -4.539 -0.0001 -0.0002 0.0002
H 0.761 0.991 -5.101 0.0001 0.0003 -0.0001
H 3.368 -0.718 -1.521 0.0001 0.0000 0.0000
H 1.133 -3.164 -1.054 0.0001 0.0001 0.0000
H -3.153 -0.256 -1.362 -0.0002 0.0001 -0.0001
H 2.881 0.789 3.094 0.0001 0.0001 -0.0001
H -0.192 1.286 4.255 0.0000 0.0001 0.0000
H -1.100 -3.368 3.747 -0.0001 0.0000 0.0000
H 2.104 -3.858 2.958 0.0001 0.0000 0.0000
H 1.300 -2.709 5.964 0.0000 0.0000 0.0001
H -0.706 6.587 -0.204 -0.0010 -0.0003 -0.0009
H -2.690 4.417 1.413 -0.0008 0.0001 -0.0013
H 0.229 5.215 2.548 0.0370 0.0115 0.0598

## CC(=O)C[C@@](N)(O)CC1CCC1

29
positions, forces
C 6.681 -0.798 -2.829 0.0001 0.0002 -0.0004
C 4.413 0.911 -2.785 -0.0001 -0.0003 0.0002
O 4.238 2.709 -4.208 0.0000 0.0003 -0.0003
C 2.367 0.258 -0.905 -0.0004 -0.0007 -0.0001
C 0.504 2.402 -0.377 0.0015 -0.0016 0.0003
N 1.910 4.519 0.645 0.0535 -0.0611 -0.0239
O -0.858 2.998 -2.621 0.0003 0.0005 -0.0002
C -1.473 1.633 1.570 -0.0003 0.0004 -0.0002
C -3.173 -0.552 0.848 0.0006 -0.0001 -0.0001
C -2.246 -3.321 1.122 -0.0005 0.0004 0.0005
C -4.906 -4.029 2.085 -0.0001 0.0001 -0.0012
C -5.325 -1.212 2.709 0.0000 -0.0001 0.0000
H 7.764 -0.506 -1.100 0.0001 0.0001 0.0001
H 6.094 -2.771 -2.853 -0.0001 -0.0002 0.0000
H 7.854 -0.378 -4.458 -0.0001 0.0000 0.0002
H 3.245 -0.371 0.852 0.0000 0.0002 -0.0001
H 1.349 -1.361 -1.685 0.0002 0.0002 0.0001
H 3.079 5.228 -0.693 0.0011 -0.0015 0.0002
H 0.784 5.802 1.077 -0.0560 0.0638 0.0236
H 0.398 3.438 -3.865 -0.0001 0.0000 0.0000
H -0.510 1.225 3.349 0.0002 -0.0002 0.0003
H -2.657 3.299 1.888 -0.0001 0.0001 0.0001
H -3.940 -0.250 -1.039 0.0000 0.0000 0.0000
H -0.843 -3.475 2.627 0.0000 0.0000 -0.0002
H -1.548 -4.290 -0.553 0.0001 -0.0001 -0.0001
H -5.044 -5.388 3.618 -0.0001 -0.0003 0.0004
H -6.118 -4.637 0.535 0.0003 0.0001 0.0004
H -4.756 -0.794 4.646 0.0000 0.0001 0.0001
H -7.181 -0.399 2.360 0.0000 0.0001 0.0001

## O=C/C=C\C=C\C(F)F

15
positions, forces
O -2.195 7.083 -1.829 -0.0007 0.0002 -0.0004
C -1.451 5.002 -1.227 0.0022 -0.0017 0.0013
C -2.756 2.676 -1.989 0.1033 -0.0168 0.0703
C -2.015 0.318 -1.375 0.0018 0.0010 0.0012
C 0.172 -0.371 0.131 -0.0005 0.0000 -0.0003
C 0.742 -2.780 0.640 0.0004 -0.0007 0.0002
C 2.979 -3.488 2.181 -0.0004 -0.0002 0.0001
F 2.240 -4.837 4.240 -0.0001 0.0000 0.0001
F 4.534 -5.019 0.825 0.0003 -0.0001 -0.0003
H 0.265 4.804 -0.068 0.0003 0.0005 0.0002
H -4.228 2.926 -2.991 -0.1065 0.0174 -0.0724
H -3.143 -1.250 -2.055 -0.0002 -0.0002 -0.0002
H 1.382 1.104 0.868 0.0000 0.0001 0.0000
H -0.401 -4.333 -0.049 0.0000 0.0002 0.0001
H 4.073 -1.871 2.830 0.0001 0.0002 0.0000